Conformers of NS(=O)(=O)[C@@H]1CC[C@H](B(O)O)C[C@@H]1F, calculated (isolated molecules, atoms numbered as in the SMILES, hydrogens last, from a machine-learned potential, ±0.004 eV):

{"conformer": "1", "shape": "H15-N1-S2-O3 171°; N1-S2-C5-C6 58°; C7-C8-B9-O10 11°; C8-B9-O10-H23 -2°; C8-B9-O11-H24 -178°; S2 on C5 equatorial; B9 on C8 axial; F14 on C13 axial", "relative_energy_ev": 0.000}
{"conformer": "2", "shape": "H15-N1-S2-O3 43°; N1-S2-C5-C6 57°; C7-C8-B9-O10 6°; C8-B9-O10-H23 177°; C8-B9-O11-H24 -180°; S2 on C5 equatorial; B9 on C8 axial; F14 on C13 axial", "relative_energy_ev": 0.049}
{"conformer": "3", "shape": "H15-N1-S2-O3 11°; N1-S2-C5-C6 169°; C7-C8-B9-O10 -176°; C8-B9-O10-H23 -179°; C8-B9-O11-H24 -6°; S2 on C5 equatorial; B9 on C8 axial; F14 on C13 axial", "relative_energy_ev": 0.096}